Calculated reaction enthalpies from bond strengths (gas phase, 298.15 K, bond dissociation enthalpies in kcal/mol, ±0.5 kcal/mol):

CP(C)(=O)C=CCCl + hydrogen peroxide (OO) → OCCl + CP(C)(=O)C=CO: ΔH -63.8 kcal/mol
  broken: C-C in CP(C)(=O)C=CCCl 99.1, O-O in hydrogen peroxide (OO) 50.1
  formed: C-O in OCCl 94.6, C-O in CP(C)(=O)C=CO 118.4